Distorted molecules, computed positions (Å), relaxed positions (Å), forces (kJ/mol/Å, ±0.9) and work on the way back, half of force times distance (kJ/mol). Atoms in the order of the SMILES, hydrogens last

## CC(=O)Oc1cccc(/C=C/N(C)C)c1

atom x y z x0 y0 z0 Fx Fy Fz work
C1 -0.924 3.869 -3.165 -0.883 3.834 -3.168 644.8 241.0 -11.0 9.0
C2 -0.185 2.871 -2.405 -0.169 2.811 -2.337 251.7 -274.9 435.0 25.1
O3 0.349 2.994 -1.297 0.333 3.003 -1.266 -107.1 68.0 -207.1 -2.0
O4 -0.150 1.594 -2.964 -0.180 1.609 -2.974 -145.1 217.0 -179.7 4.7
C5 0.386 0.476 -2.380 0.410 0.517 -2.339 -121.0 172.6 171.2 5.6
C6 1.326 -0.136 -3.109 1.381 -0.171 -3.049 179.9 -468.9 218.2 19.7
C7 1.887 -1.390 -2.554 1.919 -1.322 -2.482 -15.8 93.1 193.0 9.9
C8 1.591 -1.826 -1.192 1.501 -1.751 -1.232 -411.0 775.2 -464.3 56.9
C9 0.533 -1.046 -0.513 0.529 -1.044 -0.510 47.7 -52.5 -130.7 -0.3
C10 0.099 -1.539 0.782 0.138 -1.511 0.819 60.2 -64.3 21.1 0.7
C11 -0.437 -0.711 1.686 -0.435 -0.717 1.745 19.2 -390.9 173.6 6.3
N12 -0.876 -1.141 2.928 -0.916 -1.099 2.978 -70.1 223.8 127.8 9.3
C13 -0.847 -0.161 4.052 -0.808 -0.113 4.035 344.4 188.7 -308.3 13.9
C14 -0.602 -2.438 3.361 -0.663 -2.457 3.394 -396.3 -275.9 72.8 15.9
C15 -0.099 0.099 -1.123 -0.032 0.094 -1.098 300.4 -282.1 -38.4 10.3
H16 -1.829 3.582 -3.146 -1.947 3.601 -3.180 -655.3 -152.0 -21.4 37.6
H17 -0.740 4.889 -2.763 -0.728 4.817 -2.737 -28.7 -92.7 -15.7 3.0
H18 -0.494 3.789 -4.143 -0.526 3.802 -4.193 -24.4 25.0 -84.7 2.7
H19 1.643 0.176 -4.038 1.686 0.182 -4.023 41.8 76.9 -166.2 -0.1
H20 2.701 -1.926 -3.052 2.672 -1.881 -3.020 -48.5 27.5 -22.7 1.0
H21 1.869 -2.667 -0.817 1.936 -2.640 -0.794 201.5 -482.7 219.8 2.8
H22 0.339 -2.585 1.089 0.359 -2.544 1.049 -21.5 96.7 -52.1 2.8
H23 -0.551 0.263 1.519 -0.573 0.338 1.537 -48.6 366.0 -65.1 13.7
H24 -1.178 0.851 3.701 -1.084 0.864 3.646 57.1 -79.8 -8.9 2.4
H25 -1.438 -0.313 4.855 -1.490 -0.370 4.843 -210.1 -151.6 219.2 8.5
H26 0.232 -0.063 4.462 0.208 -0.050 4.442 -142.7 -1.2 -61.2 2.3
H27 0.386 -2.689 3.554 0.407 -2.656 3.536 212.6 -31.7 9.2 1.6
H28 -1.190 -2.668 4.333 -1.180 -2.641 4.334 94.3 64.7 -129.7 1.3
H29 -1.086 -3.204 2.661 -1.047 -3.149 2.648 95.6 91.3 57.6 4.0
H30 -0.832 0.633 -0.613 -0.818 0.642 -0.603 -104.8 73.6 48.7 -0.2

Sum of the work: 268.0 kJ/mol. Energy above the relaxed shape: 261.9 kJ/mol

## N#C[C@H](CC1CCC1)c1ccc(F)cc1

atom x y z x0 y0 z0 Fx Fy Fz work
N1 3.187 0.296 0.782 3.181 0.322 0.777 112.3 34.5 26.7 0.0
C2 2.119 -0.031 0.526 2.110 -0.025 0.517 -164.9 -48.1 -37.3 0.8
C3 0.714 -0.410 0.198 0.733 -0.422 0.197 108.8 -41.3 4.3 1.3
C4 -0.052 0.825 -0.232 -0.079 0.814 -0.236 -190.8 28.4 -63.7 2.5
C5 0.492 1.530 -1.474 0.489 1.484 -1.465 -110.9 -193.6 -20.1 4.5
C6 0.470 0.716 -2.838 0.478 0.700 -2.800 133.0 17.1 121.4 2.7
C7 0.146 2.040 -3.530 0.139 2.025 -3.517 -114.2 -48.4 -14.1 0.7
C8 -0.354 2.586 -2.173 -0.344 2.584 -2.161 125.9 26.8 -22.8 0.5
C9 0.062 -1.147 1.361 0.079 -1.144 1.356 50.2 53.5 -50.4 0.6
C10 -0.909 -2.076 1.058 -0.909 -2.090 1.091 -42.5 -53.0 220.2 4.0
C11 -1.583 -2.741 2.118 -1.577 -2.733 2.126 80.4 58.4 -66.5 0.2
C12 -1.230 -2.436 3.422 -1.237 -2.413 3.427 76.9 126.4 -94.1 0.9
F13 -1.891 -3.013 4.396 -1.871 -3.035 4.433 -48.5 -60.5 103.5 2.1
C14 -0.246 -1.467 3.738 -0.260 -1.481 3.726 -102.4 -111.9 -157.0 2.4
C15 0.402 -0.849 2.683 0.398 -0.847 2.678 -16.8 -5.3 4.2 0.0
H16 0.797 -1.115 -0.650 0.791 -1.105 -0.654 -12.3 32.5 23.6 0.2
H17 -0.151 1.528 0.601 -0.132 1.511 0.604 19.2 -6.6 4.0 0.2
H18 -1.121 0.499 -0.453 -1.098 0.475 -0.439 112.3 24.4 21.5 1.1
H19 1.468 1.852 -1.263 1.496 1.854 -1.264 135.6 66.3 7.0 2.0
H20 1.405 0.185 -3.083 1.383 0.173 -3.094 -42.2 24.5 -11.1 0.4
H21 -0.342 0.015 -2.822 -0.366 0.009 -2.832 -53.4 -30.6 -14.1 0.8
H22 1.036 2.506 -3.889 1.041 2.532 -3.854 45.3 45.8 -20.3 0.4
H23 -0.608 1.963 -4.319 -0.576 1.990 -4.336 26.6 23.4 -1.0 0.7
H24 -1.383 2.381 -2.044 -1.411 2.406 -2.018 -111.1 -11.2 13.7 1.6
H25 -0.122 3.602 -1.907 -0.119 3.620 -1.921 -12.4 46.1 -4.2 0.4
H26 -1.151 -2.322 0.064 -1.159 -2.333 0.067 -22.6 -15.3 -103.1 0.0
H27 -2.334 -3.475 1.897 -2.339 -3.475 1.937 -17.4 -13.9 13.2 0.3
H28 -0.050 -1.242 4.741 -0.019 -1.268 4.757 31.8 24.1 115.8 1.1
H29 1.179 -0.127 2.884 1.175 -0.128 2.897 4.2 7.3 0.3 0.0

Sum of the work: 32.6 kJ/mol. Energy above the relaxed shape: 32.9 kJ/mol

## CC(=O)NCO[SiH2]OC(C)=O

atom x y z x0 y0 z0 Fx Fy Fz work
C1 -1.802 2.220 -1.648 -1.731 2.170 -1.643 465.0 -293.7 34.3 23.9
C2 -2.136 0.789 -1.193 -2.136 0.789 -1.193 -55.3 68.0 -17.8 0.0
O3 -2.949 0.122 -1.802 -2.949 0.122 -1.802 6.2 -14.5 -1.0 0.0
N4 -1.540 0.358 -0.040 -1.540 0.358 -0.040 12.3 16.4 -7.9 0.0
C5 -1.730 -0.964 0.450 -1.730 -0.964 0.450 2.8 -2.1 -4.4 0.0
O6 -0.735 -1.869 -0.029 -0.735 -1.869 -0.029 0.2 -0.8 0.8 0.0
Si7 0.583 -2.342 0.777 0.583 -2.342 0.777 0.5 2.2 0.3 0.0
O8 1.938 -1.398 0.456 1.938 -1.398 0.456 -1.0 -2.1 -0.6 0.0
C9 1.974 -0.109 0.811 1.974 -0.109 0.811 -3.7 4.2 2.9 0.0
C10 3.280 0.546 0.493 3.280 0.546 0.493 0.8 -0.1 -1.1 0.0
O11 1.029 0.445 1.329 1.029 0.445 1.329 3.6 -3.0 -2.2 0.0
H12 -2.620 2.793 -1.693 -2.620 2.793 -1.693 -285.8 199.3 -16.1 0.0
H13 -1.001 2.635 -0.983 -1.001 2.635 -0.983 -84.0 -0.3 -46.9 0.0
H14 -1.319 2.098 -2.647 -1.319 2.098 -2.647 -59.1 26.5 59.7 0.0
H15 -0.794 0.895 0.367 -0.794 0.895 0.367 -1.7 0.4 0.7 0.0
H16 -1.709 -0.948 1.540 -1.709 -0.948 1.540 0.5 1.3 -1.1 0.0
H17 -2.686 -1.321 0.086 -2.686 -1.321 0.086 -1.3 -0.4 -0.4 0.0
H18 0.350 -2.321 2.229 0.350 -2.321 2.229 0.0 0.0 -0.3 0.0
H19 0.989 -3.646 0.261 0.989 -3.646 0.261 0.3 -1.3 -0.1 0.0
H20 3.480 0.443 -0.572 3.480 0.443 -0.572 0.2 0.6 1.2 0.0
H21 4.078 0.033 1.026 4.078 0.033 1.026 -0.7 0.6 -0.2 0.0
H22 3.249 1.592 0.775 3.249 1.592 0.775 0.0 -1.2 0.2 0.0

Sum of the work: 23.9 kJ/mol. Energy above the relaxed shape: 22.5 kJ/mol

## C#C/C=C\OCNC(C)=O

atom x y z x0 y0 z0 Fx Fy Fz work
C1 2.735 1.558 2.961 2.721 1.595 2.987 39.7 6.9 25.0 0.2
C2 1.589 1.508 2.661 1.584 1.524 2.586 -199.4 -15.8 -105.0 4.3
C3 0.276 1.463 2.138 0.242 1.476 2.120 -202.1 247.2 102.0 4.1
C4 -0.343 0.472 1.544 -0.286 0.430 1.473 88.1 -389.9 -258.7 19.9
O5 0.448 -0.718 1.219 0.429 -0.701 1.247 -104.1 81.9 53.0 2.4
C6 -0.158 -1.710 0.345 -0.166 -1.600 0.326 -66.9 485.2 -123.9 28.1
N7 -0.096 -1.171 -1.078 -0.081 -1.146 -1.027 -492.6 -168.2 486.5 6.6
C8 -1.122 -0.490 -1.627 -1.110 -0.479 -1.638 100.8 115.2 -252.7 2.6
C9 -0.828 0.037 -3.037 -0.827 -0.023 -3.047 117.3 -552.5 91.1 16.2
O10 -2.223 -0.270 -1.206 -2.186 -0.307 -1.097 -105.4 -44.8 177.8 8.6
H11 3.700 1.633 3.285 3.721 1.648 3.338 167.6 7.5 53.5 3.2
H12 -0.472 2.327 2.275 -0.396 2.329 2.298 160.0 -99.2 7.8 6.1
H13 -1.337 0.436 1.052 -1.305 0.434 1.107 63.9 38.5 72.9 3.0
H14 0.439 -2.556 0.468 0.389 -2.525 0.441 37.0 -141.6 5.4 -3.2
H15 -1.217 -1.681 0.561 -1.218 -1.750 0.559 -18.8 -103.8 12.0 3.6
H16 0.736 -1.167 -1.448 0.818 -1.150 -1.474 495.2 23.3 -257.9 23.9
H17 0.212 0.143 -3.203 0.232 0.160 -3.219 83.1 47.4 -45.7 1.6
H18 -1.222 -0.810 -3.675 -1.161 -0.797 -3.737 64.0 79.0 34.3 1.4
H19 -1.428 0.792 -3.223 -1.395 0.879 -3.243 -227.2 383.7 -77.1 13.7

Sum of the work: 146.3 kJ/mol. Energy above the relaxed shape: 147.8 kJ/mol

## CS[C@H](N)C[S@](C)=O

atom x y z x0 y0 z0 Fx Fy Fz work
C1 3.100 0.401 -0.921 3.105 0.420 -0.901 235.4 -22.9 94.9 1.3
S2 1.512 0.944 -0.884 1.395 0.979 -0.869 -393.4 89.1 6.3 24.6
C3 0.758 -0.182 0.455 0.772 -0.162 0.438 251.4 -71.2 -5.3 1.1
N4 0.775 -1.643 0.107 0.784 -1.569 0.143 -357.2 262.7 100.3 9.9
C5 -0.610 0.224 0.788 -0.639 0.278 0.807 -199.8 316.5 113.6 12.5
S6 -1.734 0.332 -0.649 -1.725 0.351 -0.644 31.7 156.8 125.2 1.9
C7 -3.246 0.593 0.323 -3.234 0.610 0.293 66.9 252.1 -93.5 3.9
O8 -1.828 -1.020 -1.146 -1.805 -1.027 -1.195 -26.2 -216.3 -118.8 3.4
H9 3.647 1.020 -1.624 3.633 1.062 -1.603 9.1 19.2 5.0 0.4
H10 3.191 -0.602 -1.282 3.180 -0.608 -1.252 21.2 -75.6 5.6 0.2
H11 3.508 0.553 0.098 3.565 0.517 0.081 39.0 -43.5 -61.5 2.4
H12 1.473 0.069 1.328 1.416 0.012 1.302 -112.1 -85.8 -104.8 7.0
H13 1.679 -1.816 -0.115 1.708 -1.887 -0.113 295.4 -121.8 -124.3 8.5
H14 0.086 -1.763 -0.669 0.134 -1.783 -0.606 106.8 -11.3 67.8 4.8
H15 -0.670 1.386 1.157 -0.633 1.279 1.240 32.5 -273.0 -40.6 13.5
H16 -1.095 -0.488 1.506 -1.067 -0.443 1.504 52.3 67.7 -44.1 2.3
H17 -4.009 0.649 -0.459 -4.047 0.648 -0.428 -8.8 -14.3 38.7 0.8
H18 -3.177 1.600 0.845 -3.171 1.554 0.832 -13.2 -123.3 -51.2 3.1
H19 -3.360 -0.213 0.982 -3.373 -0.228 0.973 -30.9 -105.1 86.7 0.6

Sum of the work: 102.4 kJ/mol. Energy above the relaxed shape: 103.1 kJ/mol